Calculated reaction enthalpies from bond strengths (isolated molecules, 298.15 K, bond dissociation enthalpies in kcal/mol, ±0.5 kcal/mol):

C#Cc1ccnc(F)c1 + hydrogen chloride, Cl → C#Cc1ccnc(Cl)c1 + hydrogen fluoride, F: ΔH 0.1 kcal/mol
  broken: C-F in C#Cc1ccnc(F)c1 126.2, Cl-H in hydrogen chloride, Cl 103.0
  formed: C-Cl in C#Cc1ccnc(Cl)c1 92.8, F-H in hydrogen fluoride, F 136.3

OOCS + methane, C → methyl hydroperoxide, COO + methanethiol, CS: ΔH 7.0 kcal/mol
  broken: O-C in OOCS 65.1, C-H in methane, C 104.7
  formed: O-C in methyl hydroperoxide, COO 68.0, C-H in methanethiol, CS 94.8